Computed enthalpies of homolysis of CC(=O)C1CCNC1 (gas phase, 298.15 K, ±1.9 kJ/mol):

bond: radicals formed | enthalpy of homolysis (kJ/mol)
C-H: CC(=O)C1[CH]CNC1 + hydrogen atom, [H] | 411
C-H: [CH2]C(=O)C1CCNC1 + hydrogen atom, [H] | 403
N-H: CC(=O)C1CC[N]C1 + hydrogen atom, [H] | 386
C-H: CC(=O)C1C[CH]NC1 + hydrogen atom, [H] | 380
C-H: CC(=O)C1[CH]NCC1 + hydrogen atom, [H] | 379
C-H: CC(=O)[C]1CCNC1 + hydrogen atom, [H] | 366
C-C: methyl radical, [CH3] + O=[C]C1CCNC1 | 351
C-C: acetyl radical, C[C]=O + [CH]1CCNC1 | 338